Calculated positions (Å) and forces (eV/Å, ±0.009), a distorted molecule. Atoms in the order of the SMILES, hydrogens last

C=C[C@@H](C#N)C[C@@H](C=C)P(C)C

Energy above the relaxed shape: 0.83 eV

28
positions, forces
C 1.93 0.29 2.48 0.04 0.01 0.00
C 0.75 -0.33 2.40 0.09 0.27 -0.03
C 0.49 -1.51 1.50 1.27 3.15 -2.23
C 0.09 -2.57 2.24 -4.37 -10.61 7.50
N -0.33 -3.55 2.93 2.94 6.88 -4.87
C -0.57 -1.20 0.43 -0.06 0.18 -0.25
C -0.12 -0.11 -0.54 -0.01 0.03 -0.01
C 1.10 -0.54 -1.30 0.00 0.02 0.01
C 2.23 0.16 -1.37 -0.02 -0.02 0.00
P -1.49 0.25 -1.76 0.00 0.00 -0.01
C -0.80 1.79 -2.50 -0.03 0.01 0.00
C -2.71 1.02 -0.62 0.00 0.00 0.00
H 2.07 1.14 3.12 0.00 -0.02 0.01
H 2.78 -0.05 1.90 -0.02 0.01 0.01
H -0.09 0.02 2.98 -0.02 -0.03 0.00
H 1.42 -1.79 1.01 0.11 0.16 -0.15
H -0.80 -2.12 -0.12 0.01 -0.01 0.02
H -1.49 -0.90 0.94 0.02 -0.01 0.02
H 0.10 0.81 0.01 0.00 -0.02 -0.01
H 1.02 -1.48 -1.83 0.00 -0.01 -0.01
H 3.07 -0.19 -1.94 0.02 -0.01 -0.01
H 2.34 1.10 -0.85 0.00 0.02 0.01
H -1.55 2.23 -3.15 0.01 -0.01 0.01
H -0.53 2.52 -1.73 0.00 0.00 0.00
H 0.07 1.55 -3.09 0.02 -0.01 -0.02
H -3.47 1.53 -1.22 0.00 0.00 0.00
H -2.25 1.75 0.05 0.00 -0.01 0.00
H -3.22 0.26 -0.03 0.00 0.01 -0.01

Bond to hydrogen, length, relaxed length, force on H away from its neighbour:
C1–H13 1.07 1.07 -0.01
C1–H14 1.08 1.08 -0.02
C2–H15 1.08 1.08 0.01
C3–H16 1.09 1.09 0.12
C6–H17 1.10 1.10 0.00
C6–H18 1.09 1.09 -0.01
C7–H19 1.09 1.09 -0.02
C8–H20 1.08 1.08 0.01
C9–H21 1.07 1.07 0.02
C9–H22 1.08 1.08 0.02
C11–H23 1.09 1.09 -0.02
C11–H24 1.09 1.09 0.00
C11–H25 1.08 1.08 0.03
C12–H26 1.09 1.09 0.00
C12–H27 1.09 1.09 -0.01
C12–H28 1.09 1.09 -0.01